## Calculated reaction energies (gas phase, 298.15 K, from a machine-learned potential, ±1.8 kJ/mol)

reaction: type | ΔH (kJ/mol) | Gibbs energy of reaction (kJ/mol)
NCPO + ClCl ⇌ NC(Cl)PO + Cl: chlorination of a saturated carbon | -138.5 | -136.9